# Deprotonation enthalpies (calculated, gas phase, 298.15 K, ±0.5 kcal/mol)

## Nc1ccc(Br)c(C(=O)O)c1

ion formed	atom	deprotonation enthalpy (kcal/mol)
Nc1ccc(Br)c(C(=O)[O-])c1	O	337.1
[NH-]c1ccc(Br)c(C(=O)O)c1	N	352.4

## NS(=O)(=O)c1[nH]ncc1CNc1ccc2ccccc2c1

ion formed	atom	deprotonation enthalpy (kcal/mol)
[NH-]S(=O)(=O)c1[nH]ncc1CNc1ccc2ccccc2c1	N	326.2
NS(=O)(=O)c1[n-]ncc1CNc1ccc2ccccc2c1	N	328.9

## C=C(C)C=C(O)CC

ion formed	atom	deprotonation enthalpy (kcal/mol)
C=C(C)C=C([O-])CC	O	347.4